## Reaction thermochemistry (calculated, gas phase, 298.15 K, ±0.3 to 0.7 kcal/mol)

reaction: type | ΔH (kcal/mol) | ΔG (kcal/mol) | log10 K
- O=Cc1ccc(Br)o1 + C#N = N#CC(O)c1ccc(Br)o1: addition of hydrogen cyanide to the carbonyl group | -8.2 | 2.4 | -1.8
- O=Cc1ccc(Br)o1 + OO = O=C(O)c1ccc(Br)o1 + O: oxidation of the C(=O)-H group with hydrogen peroxide | -85.8 | -84.4 | 61.9
- O=Cc1ccc(Br)o1 + CO = COC(O)c1ccc(Br)o1: addition of methanol to the carbonyl group | -8.2 | 4.3 | -3.1
- O=Cc1ccc(Br)o1 + C = C=O + Cc1ccc(Br)o1: exchange of groups with methane | 9.5 | 8.0 | -5.9
- COc1cc(F)n[nH]1 + ClCl = COc1[nH]nc(F)c1Cl + Cl: chlorination of the aromatic ring | -21.7 | -21.4 | 15.7
- COc1cc(F)n[nH]1 + O[N+](=O)[O-] = COc1[nH]nc(F)c1[N+](=O)[O-] + O: nitration of the aromatic ring with nitric acid | -21.2 | -20.0 | 14.6
- COc1cc(F)n[nH]1 + ClCl = Fc1cc(OCCl)[nH]n1 + Cl: chlorination of a saturated carbon | -28.5 | -27.9 | 20.5
- CP(C)N1CC1C(=O)O + ClCl = CP(C)N1C(Cl)C1C(=O)O + Cl: chlorination of a saturated carbon | -27.5 | -27.0 | 19.8
- CP(C)N1CC1C(=O)O = CP(C)N1CC1 + O=C=O: loss of carbon dioxide | -4.2 | -15.3 | 11.2
- CP(C)N1CC1C(=O)O + CO = COC(=O)C1CN1P(C)C + O: esterification with methanol | -3.6 | -2.8 | 2.1
- CP(C)N1CC1C(=O)O + ClCl = CP(C)N1CC1(Cl)C(=O)O + Cl: chlorination of a saturated carbon | -23.6 | -23.3 | 17.1
- CNC(=O)CCC(C)=O + ClCl = CC(=O)CCC(=O)NCCl + Cl: chlorination of a saturated carbon | -30.8 | -29.3 | 21.5
- CNC(=O)CCC(C)=O + CN = CN=C(C)CCC(=O)NC + O: imine formation with methylamine | -0.5 | 0.8 | -0.6
- CNC(=O)CCC(C)=O + O = CC(=O)CCC(=O)O + CN: hydrolysis of the C(=O)-N bond | 6.8 | 6.0 | -4.4
- CNC(=O)CCC(C)=O + O = CNC(=O)CCC(C)(O)O: hydration of the carbonyl group | -6.7 | 5.8 | -4.2
- OCBr = O=CBr + [H][H]: loss of hydrogen from the alcohol | 14.8 | 6.2 | -4.6
- OCBr + N = NCO + Br: exchange of bromine for amino | 0.6 | 1.3 | -0.9
- OCBr + Cl = OCCl + Br: exchange of bromine for chlorine | 1.4 | 1.4 | -1.0
- OCBr + ClCl = OC(Cl)Br + Cl: chlorination of a saturated carbon | -28.4 | -27.9 | 20.5
- CCC1CC1COC + ClCl = CCC1CC1COCCl + Cl: chlorination of a saturated carbon | -32.9 | -32.0 | 23.5
- CCC1CC1COC + [H][H] = CCC(C)CCOC: opening of the three-membered ring with hydrogen | -34.7 | -26.6 | 19.5
- CCC1CC1COC + [H][H] = CCCCCCOC: opening of the three-membered ring with hydrogen | -33.4 | -25.7 | 18.8
- CCC1CC1COC + C = CC + COCC1CC1C: exchange of groups with methane | 3.1 | 2.4 | -1.7
- C=CC=NB(O)O + [H][H] = CCC=NB(O)O: hydrogenation of the C=C bond | -28.0 | -19.5 | 14.3
- C=CC=NB(O)O + Cl = CC(Cl)C=NB(O)O: addition of hydrogen chloride to the C=C bond | -13.4 | -3.1 | 2.3
- C=CC=NB(O)O + C = C=C + CC=NB(O)O: exchange of groups with methane | 7.3 | 6.0 | -4.4
- C=CC=NB(O)O + Cl = OB(O)N=CCCCl: addition of hydrogen chloride to the C=C bond | -12.1 | -1.8 | 1.4
- COC1CC1C + ClCl = COC1CC1CCl + Cl: chlorination of a saturated carbon | -29.2 | -28.9 | 21.2
- COC1CC1C + [H][H] = COCC(C)C: opening of the three-membered ring with hydrogen | -37.2 | -29.3 | 21.5
- COC1CC1C + [H][H] = CCC(C)OC: opening of the three-membered ring with hydrogen | -38.3 | -30.7 | 22.5
- COC1CC1C + ClCl = COC1(Cl)CC1C + Cl: chlorination of a saturated carbon | -31.9 | -31.2 | 22.8
- CCC(C)(C)C(C)(C)C + ClCl = CC(Cl)C(C)(C)C(C)(C)C + Cl: chlorination of a saturated carbon | -28.3 | -27.0 | 19.8
- CCC(C)(C)C(C)(C)C + C = CC(C)C + CCC(C)(C)C: exchange of groups with methane | -1.7 | -4.8 | 3.5
- CCC(C)(C)C(C)(C)C + ClCl = CCC(C)(CCl)C(C)(C)C + Cl: chlorination of a saturated carbon | -27.4 | -26.7 | 19.6
- CC(=O)C=CF + Br = CC(=O)C(Br)CF: addition of hydrogen bromide to the C=C bond | -13.0 | -2.3 | 1.7
- CC(=O)C=CF + Cl = CC(=O)C(Cl)CF: addition of hydrogen chloride to the C=C bond | -10.6 | 0.4 | -0.3
- CC(=O)C=CF + C#N = CC(O)(C#N)C=CF: addition of hydrogen cyanide to the carbonyl group | -7.8 | 3.8 | -2.8
- CC(=O)C=CF + C = CC=CF + CC=O: exchange of groups with methane | 9.1 | 7.2 | -5.3
- Fc1ncco1 + O[N+](=O)[O-] = O=[N+]([O-])c1coc(F)n1 + O: nitration of the aromatic ring with nitric acid | -22.9 | -21.8 | 16.0
- Fc1ncco1 + ClCl = Fc1nc(Cl)co1 + Cl: chlorination of the aromatic ring | -25.6 | -25.2 | 18.5
- Fc1ncco1 + O[N+](=O)[O-] = O=[N+]([O-])c1cnc(F)o1 + O: nitration of the aromatic ring with nitric acid | -21.1 | -19.9 | 14.6
- Fc1ncco1 + ClCl = Fc1ncc(Cl)o1 + Cl: chlorination of the aromatic ring | -24.4 | -24.0 | 17.6
- C#Cc1coc(C=C)n1 + [H][H] = C#Cc1coc(CC)n1: hydrogenation of the C=C bond | -28.8 | -20.5 | 15.1
- C#Cc1coc(C=C)n1 + Cl = C#Cc1coc(CCCl)n1: addition of hydrogen chloride to the C=C bond | -12.5 | -2.6 | 1.9
- C#Cc1coc(C=C)n1 + C=CC=C = C#Cc1coc(C2CC=CCC2)n1: Diels-Alder reaction with 1,3-butadiene | -38.1 | -23.6 | 17.3
- C#Cc1coc(C=C)n1 + [H][H] = C=Cc1coc(C=C)n1: hydrogenation of the C#C bond to C=C | -44.2 | -35.2 | 25.8